Calculated conformers of CC[C@@H]1C[C@H](C(C)=O)C(=O)O1 (gas phase, atoms numbered as in the SMILES, hydrogens last, ±0.1 kcal/mol)

conformer,shape,energy above the lowest (kcal/mol)
1,C1-C2-C3-C4 -180°; C4-C5-C6-C7 170°,0.00
2,C1-C2-C3-C4 176°; C4-C5-C6-C7 169°,0.07
3,C1-C2-C3-C4 -65°; C4-C5-C6-C7 171°,0.18
4,C1-C2-C3-C4 61°; C4-C5-C6-C7 169°,0.66
5,C1-C2-C3-C4 64°; C4-C5-C6-C7 167°,0.83